Acidities, computed (isolated molecules, 298.15 K, ±0.5 kcal/mol)

C#CC1CC(O)C(=O)O1

{"ion_formed": "C#CC1CC([O-])C(=O)O1", "atom": "O", "deprotonation_enthalpy_kcal_per_mol": 356.9}
{"ion_formed": "[C-]#CC1CC(O)C(=O)O1", "atom": "C", "deprotonation_enthalpy_kcal_per_mol": 362.2}
{"ion_formed": "C#CC1C[C-](O)C(=O)O1", "atom": "C", "deprotonation_enthalpy_kcal_per_mol": 364.8}

O=C1CCC(c2ccccc2)CC1S

{"ion_formed": "O=C1CCC(c2ccccc2)CC1[S-]", "atom": "S", "deprotonation_enthalpy_kcal_per_mol": 339.4}
{"ion_formed": "O=C1CCC(c2ccccc2)C[C-]1S", "atom": "C", "deprotonation_enthalpy_kcal_per_mol": 352.9}
{"ion_formed": "O=C1[CH-]CC(c2ccccc2)CC1S", "atom": "C", "deprotonation_enthalpy_kcal_per_mol": 356.9}

C#CC1CCC(C(F)(F)F)O1

{"ion_formed": "[C-]#CC1CCC(C(F)(F)F)O1", "atom": "C", "deprotonation_enthalpy_kcal_per_mol": 368.0}

NC(C(=O)NCCl)c1cccs1

{"ion_formed": "NC(C(=O)[N-]CCl)c1cccs1", "atom": "N", "deprotonation_enthalpy_kcal_per_mol": 341.3}
{"ion_formed": "N[C-](C(=O)NCCl)c1cccs1", "atom": "C", "deprotonation_enthalpy_kcal_per_mol": 348.4}

C#Cc1cccc(Cc2ccccc2)c1

{"ion_formed": "[C-]#Cc1cccc(Cc2ccccc2)c1", "atom": "C", "deprotonation_enthalpy_kcal_per_mol": 369.9}

N#Cc1ccc2ccc(CO)cc2n1

{"ion_formed": "N#Cc1ccc2ccc(C[O-])cc2n1", "atom": "O", "deprotonation_enthalpy_kcal_per_mol": 358.5}

C=CCOC(=O)C(N)C(=O)OC

{"ion_formed": "C=CCOC(=O)[C-](N)C(=O)OC", "atom": "C", "deprotonation_enthalpy_kcal_per_mol": 347.6}
{"ion_formed": "C=CCOC(=O)C([NH-])C(=O)OC", "atom": "N", "deprotonation_enthalpy_kcal_per_mol": 380.5}